## Conformers, calculated (gas phase, atoms numbered as in the SMILES, hydrogens last, ±0.4 kJ/mol)

### Cc1ccc(C[C@H](C=O)P(C)C)cc1

conformer,shape,energy above the lowest (kJ/mol)
1,C4-C5-C6-C7 -82°; C5-C6-C7-C8 -72°; C6-C7-C8-O9 -30°; C6-C7-P10-C11 66°,0.00
2,C4-C5-C6-C7 96°; C5-C6-C7-C8 -75°; C6-C7-C8-O9 -21°; C6-C7-P10-C11 -59°,2.70
3,C4-C5-C6-C7 -78°; C5-C6-C7-C8 -63°; C6-C7-C8-O9 142°; C6-C7-P10-C11 -68°,5.33
4,C4-C5-C6-C7 -84°; C5-C6-C7-C8 -75°; C6-C7-C8-O9 -22°; C6-C7-P10-C11 -178°,6.57
5,C4-C5-C6-C7 -103°; C5-C6-C7-C8 -164°; C6-C7-C8-O9 -23°; C6-C7-P10-C11 76°,6.60

### C[C@H](CCO)OO

conformer,shape,energy above the lowest (kJ/mol)
1,C1-C2-C3-C4 -67°; C2-C3-C4-O5 -65°; C3-C4-O5-H16 76°; C1-C2-O6-O7 -176°; C2-O6-O7-H17 -89°; hydrogen bond O5-H···O6 2.19 Å; hydrogen bond O7-H···O5 2.08 Å,0.00
2,C1-C2-C3-C4 -180°; C2-C3-C4-O5 71°; C3-C4-O5-H16 55°; C1-C2-O6-O7 -155°; C2-O6-O7-H17 -88°; hydrogen bond O7-H···O5 1.81 Å,0.92

### CC(C)C[C@H](O)N=O

conformer,shape,energy above the lowest (kJ/mol)
1,C1-C2-C4-C5 177°; C2-C4-C5-O6 -58°; C4-C5-O6-H19 -128°; C4-C5-N7-O8 126°; hydrogen bond O6-H···O8 1.92 Å,0.00
2,C1-C2-C4-C5 63°; C2-C4-C5-O6 -77°; C4-C5-O6-H19 -127°; C4-C5-N7-O8 126°; hydrogen bond O6-H···O8 1.90 Å,4.23
3,C1-C2-C4-C5 60°; C2-C4-C5-O6 46°; C4-C5-O6-H19 -142°; C4-C5-N7-O8 137°; hydrogen bond O6-H···O8 1.95 Å,5.71
4,C1-C2-C4-C5 -59°; C2-C4-C5-O6 -70°; C4-C5-O6-H19 -128°; C4-C5-N7-O8 127°; hydrogen bond O6-H···O8 1.90 Å,6.29
5,C1-C2-C4-C5 171°; C2-C4-C5-O6 -153°; C4-C5-O6-H19 -131°; C4-C5-N7-O8 126°; hydrogen bond O6-H···O8 1.91 Å,8.41

### CC(=O)NC(=C=O)Cc1ccc(C(F)(F)F)cc1

conformer,shape,energy above the lowest (kJ/mol)
1,C1-C2-N4-C5 -177°; C2-N4-C5-C6 -1°; N4-C5-C8-C9 -57°; C5-C8-C9-C10 125°; C11-C12-C13-F14 137°,0.00
2,C1-C2-N4-C5 178°; C2-N4-C5-C6 1°; N4-C5-C8-C9 57°; C5-C8-C9-C10 -130°; C11-C12-C13-F14 -32°,0.05
3,C1-C2-N4-C5 -177°; C2-N4-C5-C6 -1°; N4-C5-C8-C9 -55°; C5-C8-C9-C10 -46°; C11-C12-C13-F14 172°,0.16
4,C1-C2-N4-C5 178°; C2-N4-C5-C6 1°; N4-C5-C8-C9 56°; C5-C8-C9-C10 57°; C11-C12-C13-F14 -159°,0.18
5,C1-C2-N4-C5 -177°; C2-N4-C5-C6 -1°; N4-C5-C8-C9 -57°; C5-C8-C9-C10 -42°; C11-C12-C13-F14 1°,0.39

### CS(=O)(=O)[C@H]1C[C@H]1/C=C\C(=O)O

conformer,shape,energy above the lowest (kJ/mol)
1,C1-S2-C5-C6 -141°; C6-C7-C8-C9 -156°; C8-C9-C10-O11 -4°; C9-C10-O12-H22 -180°,0.00
2,C1-S2-C5-C6 91°; C6-C7-C8-C9 -148°; C8-C9-C10-O11 2°; C9-C10-O12-H22 -180°,5.74
3,C1-S2-C5-C6 -141°; C6-C7-C8-C9 -157°; C8-C9-C10-O11 178°; C9-C10-O12-H22 180°,8.04
4,C1-S2-C5-C6 91°; C6-C7-C8-C9 -148°; C8-C9-C10-O11 179°; C9-C10-O12-H22 -180°,14.07

### CC(=O)CCOCCC(C)=O

conformer,shape,energy above the lowest (kJ/mol)
1,C1-C2-C4-C5 158°; C2-C4-C5-O6 -68°; C4-C5-O6-C7 155°; C5-O6-C7-C8 -87°; O6-C7-C8-C9 87°,0.00
2,C1-C2-C4-C5 -154°; C2-C4-C5-O6 72°; C4-C5-O6-C7 -162°; C5-O6-C7-C8 87°; O6-C7-C8-C9 76°,4.37
3,C1-C2-C4-C5 -150°; C2-C4-C5-O6 70°; C4-C5-O6-C7 -156°; C5-O6-C7-C8 85°; O6-C7-C8-C9 -180°,4.53
4,C1-C2-C4-C5 178°; C2-C4-C5-O6 -180°; C4-C5-O6-C7 179°; C5-O6-C7-C8 178°; O6-C7-C8-C9 -57°,4.83